Isomers (calculated, gas phase, 298.15 K)

**C12H7ClF3N3O2S (±0.3 kcal/mol)**

isomer: enthalpy above the lowest of these (kcal/mol)
N#C[C@H]1[C@@H](C(=O)CCl)S[C@H]1C(=O)c1cnnc(C(F)(F)F)c1: 4.3
N#C[C@@H]1[C@@H](C(=O)CCl)S[C@H]1C(=O)c1cnnc(C(F)(F)F)c1: 0.0
N#C[C@@H]1[C@@H](C(=O)CCl)S[C@@H]1C(=O)c1cnnc(C(F)(F)F)c1: 2.3
N#C[C@@H]1[C@H](C(=O)CCl)S[C@H]1C(=O)c1cnnc(C(F)(F)F)c1: 1.3

**C9H9NO2 (±0.2 kcal/mol)**

C#CCC(=O)/C(=C/C=C)C(N)=O: 0.0
C#CCC(=O)/C(=C\C=C)C(N)=O: 2.0

**C14H12F3N3O3 (±0.3 kcal/mol)**

C#C[C@@]1(OC(=O)c2n[nH]c(C(C)C)n2)C[C@@]1(C#C)OC(F)(F)F: 0.0
C#C[C@@]1(OC(=O)c2n[nH]c(C(C)C)n2)C[C@]1(C#C)OC(F)(F)F: 0.5

**C10H17F3N2S (±0.7 kcal/mol)**

N[C@@H]1CC[C@H]2CNS[C@@H]2[C@@H](C(F)(F)F)CC1: 13.0
C[C@@]12CC[C@@H](C(F)(F)F)[C@@H]1NCS[C@H]2CN: 0.0
C[C@@H]1SC[C@H]2C[C@@H](C(F)(F)F)C[C@@H](NN)[C@@H]21: 10.7